Calculated bond dissociation enthalpies (gas phase, 298.15 K, from a machine-learned potential, ±0.02 eV)

CC(=O)Nc1ccnc(C(N)=O)c1

{"bond": "N-H", "radicals_formed": "CC(=O)Nc1ccnc(C([NH])=O)c1 + [H] (hydrogen atom)", "bond_dissociation_enthalpy_ev": 5.050}
{"bond": "C-H", "radicals_formed": "CC(=O)Nc1[c]c(C(N)=O)ncc1 + [H] (hydrogen atom)", "bond_dissociation_enthalpy_ev": 5.024}
{"bond": "C-H", "radicals_formed": "CC(=O)Nc1[c]cnc(C(N)=O)c1 + [H] (hydrogen atom)", "bond_dissociation_enthalpy_ev": 4.962}
{"bond": "C-N", "radicals_formed": "CC([NH])=O + NC(=O)c1c[c]ccn1", "bond_dissociation_enthalpy_ev": 4.839}
{"bond": "C-H", "radicals_formed": "CC(=O)Nc1c[c]nc(C(N)=O)c1 + [H] (hydrogen atom)", "bond_dissociation_enthalpy_ev": 4.705}
{"bond": "C-N", "radicals_formed": "CC(=O)Nc1ccnc([C]=O)c1 + [NH2] (amino radical)", "bond_dissociation_enthalpy_ev": 4.585}
{"bond": "N-H", "radicals_formed": "CC(=O)[N]c1ccnc(C(N)=O)c1 + [H] (hydrogen atom)", "bond_dissociation_enthalpy_ev": 4.450}
{"bond": "C-C", "radicals_formed": "CC(=O)Nc1c[c]ncc1 + N[C]=O", "bond_dissociation_enthalpy_ev": 4.391}
{"bond": "C-H", "radicals_formed": "[CH2]C(=O)Nc1ccnc(C(N)=O)c1 + [H] (hydrogen atom)", "bond_dissociation_enthalpy_ev": 4.252}
{"bond": "C-C", "radicals_formed": "[CH3] (methyl radical) + NC(=O)c1cc(N[C]=O)ccn1", "bond_dissociation_enthalpy_ev": 3.859}
{"bond": "C-N", "radicals_formed": "C[C]=O (acetyl radical) + [NH]c1ccnc(C(N)=O)c1", "bond_dissociation_enthalpy_ev": 3.813}

CC(=O)Nc1ccnc(C=O)c1

{"bond": "C-H", "radicals_formed": "CC(=O)Nc1[c]c(C=O)ncc1 + [H] (hydrogen atom)", "bond_dissociation_enthalpy_ev": 5.002}
{"bond": "C-H", "radicals_formed": "CC(=O)Nc1[c]cnc(C=O)c1 + [H] (hydrogen atom)", "bond_dissociation_enthalpy_ev": 4.950}
{"bond": "C-N", "radicals_formed": "CC([NH])=O + O=Cc1c[c]ccn1", "bond_dissociation_enthalpy_ev": 4.823}
{"bond": "C-H", "radicals_formed": "CC(=O)Nc1c[c]nc(C=O)c1 + [H] (hydrogen atom)", "bond_dissociation_enthalpy_ev": 4.700}
{"bond": "N-H", "radicals_formed": "CC(=O)[N]c1ccnc(C=O)c1 + [H] (hydrogen atom)", "bond_dissociation_enthalpy_ev": 4.441}
{"bond": "C-H", "radicals_formed": "[CH2]C(=O)Nc1ccnc(C=O)c1 + [H] (hydrogen atom)", "bond_dissociation_enthalpy_ev": 4.252}
{"bond": "C-C", "radicals_formed": "CC(=O)Nc1c[c]ncc1 + [CH]=O (formyl radical)", "bond_dissociation_enthalpy_ev": 4.113}
{"bond": "C-H", "radicals_formed": "CC(=O)Nc1ccnc([C]=O)c1 + [H] (hydrogen atom)", "bond_dissociation_enthalpy_ev": 4.065}
{"bond": "C-C", "radicals_formed": "[CH3] (methyl radical) + O=[C]Nc1ccnc(C=O)c1", "bond_dissociation_enthalpy_ev": 3.863}
{"bond": "C-N", "radicals_formed": "C[C]=O (acetyl radical) + [NH]c1ccnc(C=O)c1", "bond_dissociation_enthalpy_ev": 3.810}